Computed reaction energies (isolated molecules, 298.15 K, machine-learned potential, ±0.5 kcal/mol):

reaction	type	ΔH (kcal/mol)	Gibbs energy of reaction (kcal/mol)
O=[N+]([O-])CC1CC1 + C ⇌ CC1CC1 + C[N+](=O)[O-]	exchange of groups with methane	4.9	2.5
O=[N+]([O-])CC1CC1 + 3 [H][H] ⇌ NCC1CC1 + 2 O	reduction of the nitro group with hydrogen	-102.6	-99.0